## Geometry, calculated (gas phase, Å, at the energy minimum)

16
C6H5NO4
H -0.973 -0.016 -1.312
C -0.612 -0.677 -0.527
O 1.698 -0.163 -0.312
O -2.492 1.177 0.558
H 0.014 2.171 1.880
C 1.068 -1.315 -2.275
C 1.062 0.565 0.625
H 1.030 -2.107 -0.346
C -1.378 1.235 0.994
H -0.418 -0.536 1.633
O 1.606 1.436 1.247
O -0.950 2.242 1.754
N 1.228 -1.459 -3.410
C 0.806 -1.164 -0.844
C -0.377 0.111 0.750
H -1.310 -1.499 -0.418
SMILES: N#C[C@@H]1C[C@H](C(=O)O)C(=O)O1